Torsional energies, computed (gas phase, the rest relaxed at each angle, atoms numbered as in the SMILES, hydrogens last, ±0.4 kJ/mol)

**CC(=N)c1ccc(C#N)cc1**

C1-C2-C4-C5 angle (degrees)  energy (kJ/mol)
0                            0.0
30                           3.2
60                           11.9
90                           18.8
120                          11.9
150                          3.2
180                          0.0
210                          3.2
240                          11.9
270                          18.8
300                          11.9
330                          3.2

**FCC(Cl)Cl**

F1-C2-C3-Cl4 angle (degrees)  energy (kJ/mol)
0                             28.0
30                            13.5
60                            0.0
90                            7.7
120                           16.7
150                           6.4
180                           0.2
210                           6.4
240                           16.7
270                           7.7
300                           0.0
330                           13.5

**C1=C(c2ccncc2)CCC1**

C1-C2-C3-C4 angle (degrees)  energy (kJ/mol)
0                            0.8
30                           0.9
60                           8.1
90                           13.9
120                          8.1
150                          0.9
180                          0.8
210                          0.9
240                          8.1
270                          13.9
300                          8.1
330                          0.9